**Calculated electron affinities of radicals (gas phase, 298.15 K, ±0.7 kcal/mol)**

| radical | anion | electron affinity (kcal/mol) |
| --- | --- | --- |
| C=COC(=O)[CH]C(COC(F)(F)F)c1nc(B(O)O)no1 | C=COC(=O)[CH-]C(COC(F)(F)F)c1nc(B(O)O)no1 | 69.7 |
| C=COC(=O)CC(COC(F)(F)F)c1nc(B([O])O)no1 | C=COC(=O)CC(COC(F)(F)F)c1nc(B([O-])O)no1 | 86.6 |